**Calculated electron affinities of radicals (gas phase, 298.15 K, machine-learned potential, ±0.5 kcal/mol)**

radical: anion, electron affinity (kcal/mol)
[CH2]C(=O)Nc1cc(C)cc(Cc2ccccc2)c1: [CH2-]C(=O)Nc1cc(C)cc(Cc2ccccc2)c1, 45.3
[CH2]C(=O)NCC#CCC(=O)O: [CH2-]C(=O)NCC#CCC(=O)O, 54.6
CC(=O)NCC#C[CH]C(=O)O: CC(=O)NCC#C[CH-]C(=O)O, 55.4
CC(=O)[N]c1cc(C)cc(Cc2ccccc2)c1: CC(=O)[N-]c1cc(C)cc(Cc2ccccc2)c1, 61.8
[CH2]S(=O)(=O)Oc1ccco1: [CH2-]S(=O)(=O)Oc1ccco1, 67.5
CC(=O)[N]CC#CCC(=O)O: CC(=O)[N-]CC#CCC(=O)O, 83.7
CC(=O)NCC#CCC([O])=O: CC(=O)NCC#CCC(=O)[O-], 95.8